Tautomeric equilibria (computed, isolated molecules, 298.15 K, ±1.7 kJ/mol):

tautomer A        tautomer B        ΔH (A to B) (kJ/mol)  ΔG (A to B) (kJ/mol)
C=C(O)C=CC(=O)OC  COC(=O)C=CC(C)=O  -29.6                 -35.2
COC=C(O)C=CCN     COCC(=O)C=CCN     -21.4                 -21.7
C=C(O)C=CCOC      COCC=CC(C)=O      -42.9                 -45.9
COCCC(O)=CC=O     COCCC(=O)C=CO     -1.2                  -1.4
COCCC(=O)CC=O     COCCC(=O)C=CO     -13.1                 -11.8
COCC=C(O)C=CO     COCCC(=O)C=CO     -53.6                 -53.2
COCC=C(O)CC=O     COCCC(=O)C=CO     -48.9                 -43.7